Vibrations (calculated, isolated molecules, harmonic):

C#CCC(=O)O/N=C/C(=O)OC, C7H7NO4:

Harmonic vibrations (cm^-1): 27, 41, 68, 90, 115, 142, 158, 192, 226, 284, 303, 325, 342, 397, 468, 532, 616, 650, 666, 695, 746, 758, 864, 901, 957, 965, 977, 1014, 1082, 1169, 1186, 1222, 1279, 1308, 1333, 1381, 1462, 1484, 1498, 1507, 1663, 1787, 1852, 2186, 3070, 3084, 3142, 3154, 3178, 3189, 3465
Zero-point energy: 84.6 kcal/mol
Entropy at 298.15 K (vibrations below 60 cm^-1 counted as 60): 471.7 J/(mol K)
Rotational constants (GHz): 1.604, 0.494, 0.413

C#CCC(=O)O/N=C\C(=O)OC, C7H7NO4:

Harmonic vibrations (cm^-1): 20, 31, 42, 55, 95, 140, 147, 179, 232, 246, 313, 334, 357, 452, 510, 591, 597, 635, 648, 660, 719, 809, 859, 901, 940, 960, 974, 1007, 1056, 1179, 1184, 1220, 1261, 1300, 1328, 1332, 1464, 1477, 1497, 1504, 1684, 1800, 1854, 2185, 3059, 3070, 3130, 3156, 3188, 3206, 3464
Zero-point energy: 84.4 kcal/mol
Entropy at 298.15 K (vibrations below 60 cm^-1 counted as 60): 476.3 J/(mol K)
Rotational constants (GHz): 1.252, 0.730, 0.508